## Calculated bond dissociation enthalpy by substituent (gas phase, 298.15 K, machine-learned potential, ±0.03 eV)

{"substituent": "dimethylamino", "molecule": "CN(C)CC(N)(O)C(C)(C)C", "product": "CN(C)C[C](O)C(C)(C)C + [NH2]", "bond_dissociation_enthalpy_ev": 3.610}
{"substituent": "benzyl", "molecule": "CC(C)(C)C(N)(O)CCc1ccccc1", "product": "CC(C)(C)[C](O)CCc1ccccc1 + [NH2]", "bond_dissociation_enthalpy_ev": 3.687}
{"substituent": "fluoromethyl", "molecule": "CC(C)(C)C(N)(O)CCF", "product": "CC(C)(C)[C](O)CCF + [NH2]", "bond_dissociation_enthalpy_ev": 3.700}
{"substituent": "H", "molecule": "CC(C)(C)C(C)(N)O", "product": "C[C](O)C(C)(C)C + [NH2]", "bond_dissociation_enthalpy_ev": 3.767}
{"substituent": "4-pyridyl", "molecule": "CC(C)(C)C(N)(O)Cc1ccncc1", "product": "CC(C)(C)[C](O)Cc1ccncc1 + [NH2]", "bond_dissociation_enthalpy_ev": 3.782}
{"substituent": "dihydroxyboryl", "molecule": "CC(C)(C)C(N)(O)CB(O)O", "product": "CC(C)(C)[C](O)CB(O)O + [NH2]", "bond_dissociation_enthalpy_ev": 3.816}